**Reaction enthalpies from bond strengths, computed (gas phase, 298.15 K, bond dissociation enthalpies in kJ/mol, machine-learned potential, ±2 kJ/mol)**

OCc1cc(Cl)nc(CO)c1 + Br -> OCBr + OCc1cccc(Cl)n1; broken C-C in OCc1cc(Cl)nc(CO)c1 416.8, Br-H in Br 364.7; formed C-Br in OCBr 287.5, C-H in OCc1cccc(Cl)n1 471.8; ΔH 781.5 - 759.3 = 22.2 kJ/mol

CC(=O)Nc1ccc2nc(C(C)C)[nH]c2c1 + S -> CC(C)S + CC(=O)Nc1ccc2nc[nH]c2c1; broken C-C in CC(=O)Nc1ccc2nc(C(C)C)[nH]c2c1 449.4, S-H in S 380.5; formed C-S in CC(C)S 308.3, C-H in CC(=O)Nc1ccc2nc[nH]c2c1 484.7; ΔH 829.9 - 793.0 = 36.9 kJ/mol

CC(C)C1CCC(C#N)C1 + Br -> CC(Br)C1CCC(C#N)C1 + C; broken C-C in CC(C)C1CCC(C#N)C1 369.5, Br-H in Br 364.7; formed C-Br in CC(Br)C1CCC(C#N)C1 302.3, C-H in C 438.0; ΔH 734.2 - 740.3 = -6.1 kJ/mol